Geometry, computed (isolated molecules, Å, at the energy minimum)

27
C11H12F3N
H 2.6722 1.9503 -1.2359
H 0.9915 1.4755 -1.0157
C -1.1523 -0.4852 2.6928
H 2.3160 -1.5263 0.8663
C 0.3913 -0.5343 0.8208
C -0.6729 -0.2471 -0.0420
C 1.7727 -0.7426 0.3493
H 0.8014 -0.4129 -4.0947
F -3.7514 -0.4556 3.5710
F -4.5101 -0.4870 1.5538
H 0.9365 -0.9143 2.8615
C -2.1939 -0.1822 1.8243
H 1.5494 1.7134 -3.3950
C 1.8767 0.8203 -2.8636
C -3.5773 0.0547 2.3474
H -2.7733 0.1413 -0.2155
H 3.4654 -0.3448 -0.7725
C 1.9605 1.1321 -1.3717
F -3.8592 1.3648 2.4291
C 0.1268 -0.6692 2.1871
H 1.2137 -1.0995 -2.6823
N 0.8942 -0.2354 -3.1039
H -1.3410 -0.5846 3.7512
H -0.5009 -0.1882 -1.1082
H 2.8792 0.5709 -3.2322
C -1.9553 -0.0702 0.4584
C 2.4399 -0.0441 -0.5798

Structure: NCC/C=C\c1ccc(C(F)(F)F)cc1